Calculated proton affinities (gas phase, 298.15 K, machine-learned potential, ±0.6 kcal/mol):

CCC1CCN(OC(C)=O)C(=O)C1:

ion formed: atom, proton affinity (kcal/mol)
- CCC1CCN(OC(C)=O)C(=[OH+])C1: O, 217.8

CCC1CCN(SC)C(=O)C1:

- CCC1CCN(SC)C(=[OH+])C1: O, 222.7

CCC1CCN([N+](=O)[O-])C(=O)C1:

- CCC1CCN([N+](=O)[O-])C(=[OH+])C1: O, 208.0

CCN1CCC(C(=O)OC)CC1=O:

- CCN1CCC(C(=O)OC)CC1=[OH+]: O, 225.3